## Conformers, calculated (gas phase, atoms numbered as in the SMILES, hydrogens last, from a machine-learned potential, ±0.004 eV)

### NNCO[C@@H](CNCO)O[C@@H]1CSC[C@@]1(OCCl)OC(F)(F)F

conformer: shape | ΔE (eV)
- 1: H24-N1-N2-C3 75°; N1-N2-C3-O4 -78°; N2-C3-O4-C5 -62°; C3-O4-C5-C6 178°; O4-C5-C6-N7 -82°; hydrogen bond N1-H···O9 2.07 Å | 0.000
- 2: H24-N1-N2-C3 -34°; N1-N2-C3-O4 -77°; N2-C3-O4-C5 -73°; C3-O4-C5-C6 159°; O4-C5-C6-N7 171° | 0.079
- 3: H24-N1-N2-C3 -33°; N1-N2-C3-O4 -180°; N2-C3-O4-C5 74°; C3-O4-C5-C6 110°; O4-C5-C6-N7 -179° | 0.131
- 4: H24-N1-N2-C3 85°; N1-N2-C3-O4 -180°; N2-C3-O4-C5 77°; C3-O4-C5-C6 110°; O4-C5-C6-N7 177° | 0.204
- 5: H24-N1-N2-C3 -86°; N1-N2-C3-O4 -57°; N2-C3-O4-C5 159°; C3-O4-C5-C6 81°; O4-C5-C6-N7 180° | 0.207

### O/N=C/n1cc(Cl)cn1

- 1: H10-O1-N2-C3 -180°; N2-C3-N4-C5 0° | 0.000
- 2: H10-O1-N2-C3 180°; N2-C3-N4-C5 180° | 0.182

### O/N=C\n1cc(Cl)cn1

- 1: H10-O1-N2-C3 180°; N2-C3-N4-C5 -1° | 0.000
- 2: H10-O1-N2-C3 0°; N2-C3-N4-C5 -180°; hydrogen bond O1-H···N9 1.79 Å | 0.111
- 3: H10-O1-N2-C3 -180°; N2-C3-N4-C5 -180° | 0.277

### Cc1ccc(-c2ncccc2C(=O)O)cc1

- 1: C4-C5-C6-N7 41°; C10-C11-C12-O13 40°; C11-C12-O14-H25 179° | 0.000
- 2: C4-C5-C6-N7 136°; C10-C11-C12-O13 140°; C11-C12-O14-H25 176° | 0.024
- 3: C4-C5-C6-N7 43°; C10-C11-C12-O13 32°; C11-C12-O14-H25 -9° | 0.081
- 4: C4-C5-C6-N7 -37°; C10-C11-C12-O13 121°; C11-C12-O14-H25 -6° | 0.227

### CC(=O)Nc1ncc(F)c2ccccc12

- 1: C1-C2-N4-C5 168°; C2-N4-C5-N6 -123° | 0.000
- 2: C1-C2-N4-C5 1°; C2-N4-C5-N6 -1° | 0.022
- 3: C1-C2-N4-C5 11°; C2-N4-C5-N6 111° | 0.093
- 4: C1-C2-N4-C5 179°; C2-N4-C5-N6 2° | 0.252

### CCCC(=C=O)CC(C)=O

- 1: C1-C2-C3-C4 61°; C2-C3-C4-C5 -123°; C3-C4-C7-C8 59°; C4-C7-C8-C9 76° | 0.000
- 2: C1-C2-C3-C4 -60°; C2-C3-C4-C5 122°; C3-C4-C7-C8 -62°; C4-C7-C8-C9 -82° | 0.001
- 3: C1-C2-C3-C4 -62°; C2-C3-C4-C5 116°; C3-C4-C7-C8 85°; C4-C7-C8-C9 73° | 0.020
- 4: C1-C2-C3-C4 -180°; C2-C3-C4-C5 1°; C3-C4-C7-C8 -67°; C4-C7-C8-C9 173° | 0.029
- 5: C1-C2-C3-C4 -67°; C2-C3-C4-C5 108°; C3-C4-C7-C8 87°; C4-C7-C8-C9 -159° | 0.037